Computed bond dissociation enthalpy by substituent (isolated molecules, 298.15 K, from a machine-learned potential, ±0.5 kcal/mol)

substituent,molecule,product,bond dissociation enthalpy (kcal/mol)
methylsulfonyl,CS(=O)(=O)N(C(=O)O)[N+](=O)[O-],CS(=O)(=O)N([C]=O)[N+](=O)[O-] + [OH],106.9
silyl,O=C(O)N([SiH3])[N+](=O)[O-],O=[C]N([SiH3])[N+](=O)[O-] + [OH],107.0
phenoxy,O=C(O)N(Oc1ccccc1)[N+](=O)[O-],O=[C]N(Oc1ccccc1)[N+](=O)[O-] + [OH],107.4
4-chlorophenyl,O=C(O)N(c1ccc(Cl)cc1)[N+](=O)[O-],O=[C]N(c1ccc(Cl)cc1)[N+](=O)[O-] + [OH],107.5
propynyl,CC#CN(C(=O)O)[N+](=O)[O-],CC#CN([C]=O)[N+](=O)[O-] + [OH],107.6
methoxymethyl,COCN(C(=O)O)[N+](=O)[O-],COCN([C]=O)[N+](=O)[O-] + [OH],108.0
hydroxymethyl,O=C(O)N(CO)[N+](=O)[O-],O=[C]N(CO)[N+](=O)[O-] + [OH],108.3
benzyl,O=C(O)N(Cc1ccccc1)[N+](=O)[O-],O=[C]N(Cc1ccccc1)[N+](=O)[O-] + [OH],108.4
H,O=C(O)N[N+](=O)[O-],O=[C]N[N+](=O)[O-] + [OH],109.5

substituent,molecule,product,bond dissociation enthalpy (kcal/mol)
carbamoyl,NC(=O)c1ccc2nc([N+](=O)[O-])[nH]c2c1,NC(=O)c1[c]cc2nc([N+](=O)[O-])[nH]c2c1 + [H],111.4
dimethylamino,CN(C)c1ccc2nc([N+](=O)[O-])[nH]c2c1,CN(C)c1[c]cc2nc([N+](=O)[O-])[nH]c2c1 + [H],111.4
tert-butyl,CC(C)(C)c1ccc2nc([N+](=O)[O-])[nH]c2c1,CC(C)(C)c1[c]cc2nc([N+](=O)[O-])[nH]c2c1 + [H],111.9
methylthio,CSc1ccc2nc([N+](=O)[O-])[nH]c2c1,CSc1[c]cc2nc([N+](=O)[O-])[nH]c2c1 + [H],112.1
isopropyl,CC(C)c1ccc2nc([N+](=O)[O-])[nH]c2c1,CC(C)c1[c]cc2nc([N+](=O)[O-])[nH]c2c1 + [H],112.6
cyclopropyl,O=[N+]([O-])c1nc2ccc(C3CC3)cc2[nH]1,O=[N+]([O-])c1nc2c[c]c(C3CC3)cc2[nH]1 + [H],112.6
methyl,Cc1ccc2nc([N+](=O)[O-])[nH]c2c1,Cc1[c]cc2nc([N+](=O)[O-])[nH]c2c1 + [H],113.2
mercapto,O=[N+]([O-])c1nc2ccc(S)cc2[nH]1,O=[N+]([O-])c1nc2c[c]c(S)cc2[nH]1 + [H],113.4
H,O=[N+]([O-])c1nc2ccccc2[nH]1,O=[N+]([O-])c1nc2c[c]ccc2[nH]1 + [H],113.4
acetamido,CC(=O)Nc1ccc2nc([N+](=O)[O-])[nH]c2c1,CC(=O)Nc1[c]cc2nc([N+](=O)[O-])[nH]c2c1 + [H],113.5
amino,Nc1ccc2nc([N+](=O)[O-])[nH]c2c1,Nc1[c]cc2nc([N+](=O)[O-])[nH]c2c1 + [H],113.8
hydroxy,O=[N+]([O-])c1nc2ccc(O)cc2[nH]1,O=[N+]([O-])c1nc2c[c]c(O)cc2[nH]1 + [H],113.8
carboxy,O=C(O)c1ccc2nc([N+](=O)[O-])[nH]c2c1,O=C(O)c1[c]cc2nc([N+](=O)[O-])[nH]c2c1 + [H],114.5
bromo,O=[N+]([O-])c1nc2ccc(Br)cc2[nH]1,O=[N+]([O-])c1nc2c[c]c(Br)cc2[nH]1 + [H],114.6
acetoxy,CC(=O)Oc1ccc2nc([N+](=O)[O-])[nH]c2c1,CC(=O)Oc1[c]cc2nc([N+](=O)[O-])[nH]c2c1 + [H],114.7
trifluoromethyl,O=[N+]([O-])c1nc2ccc(C(F)(F)F)cc2[nH]1,O=[N+]([O-])c1nc2c[c]c(C(F)(F)F)cc2[nH]1 + [H],114.8
methylsulfonyl,CS(=O)(=O)c1ccc2nc([N+](=O)[O-])[nH]c2c1,CS(=O)(=O)c1[c]cc2nc([N+](=O)[O-])[nH]c2c1 + [H],114.9
chloro,O=[N+]([O-])c1nc2ccc(Cl)cc2[nH]1,O=[N+]([O-])c1nc2c[c]c(Cl)cc2[nH]1 + [H],115.1
cyano,N#Cc1ccc2nc([N+](=O)[O-])[nH]c2c1,N#Cc1[c]cc2nc([N+](=O)[O-])[nH]c2c1 + [H],115.3
nitro,O=[N+]([O-])c1ccc2nc([N+](=O)[O-])[nH]c2c1,O=[N+]([O-])c1[c]cc2nc([N+](=O)[O-])[nH]c2c1 + [H],116.1

substituent,molecule,product,bond dissociation enthalpy (kcal/mol)
amino,CCCOC(=O)CN,CCCOC(=O)[CH]N + [H],81.0
dimethylamino,CCCOC(=O)CN(C)C,CCCOC(=O)[CH]N(C)C + [H],81.4
vinyl,C=CCC(=O)OCCC,C=C[CH]C(=O)OCCC + [H],81.5
azido,CCCOC(=O)CN=[N+]=[N-],CCCOC(=O)[CH]N=[N+]=[N-] + [H],83.0
isopropenyl,C=C(C)CC(=O)OCCC,C=C(C)[CH]C(=O)OCCC + [H],84.2
4-methylphenyl,CCCOC(=O)Cc1ccc(C)cc1,CCCOC(=O)[CH]c1ccc(C)cc1 + [H],84.6
hydroxy,CCCOC(=O)CO,CCCOC(=O)[CH]O + [H],84.8
phenyl,CCCOC(=O)Cc1ccccc1,CCCOC(=O)[CH]c1ccccc1 + [H],85.0
methylthio,CCCOC(=O)CSC,CCCOC(=O)[CH]SC + [H],86.5
methoxy,CCCOC(=O)COC,CCCOC(=O)[CH]OC + [H],88.1
cyclopropyl,CCCOC(=O)CC1CC1,CCCOC(=O)[CH]C1CC1 + [H],90.6
formyl,CCCOC(=O)CC=O,CCCOC(=O)[CH]C=O + [H],90.9
cyano,CCCOC(=O)CC#N,CCCOC(=O)[CH]C#N + [H],91.3
carboxy,CCCOC(=O)CC(=O)O,CCCOC(=O)[CH]C(=O)O + [H],92.9
methyl,CCCOC(=O)CC,C[CH]C(=O)OCCC + [H],93.6
ethyl,CCCOC(=O)CCC,CC[CH]C(=O)OCCC + [H],94.2
aminomethyl,CCCOC(=O)CCN,CCCOC(=O)[CH]CN + [H],95.5
hydroxymethyl,CCCOC(=O)CCO,CCCOC(=O)[CH]CO + [H],96.3
nitro,CCCOC(=O)C[N+](=O)[O-],CCCOC(=O)[CH][N+](=O)[O-] + [H],99.8
trifluoromethyl,CCCOC(=O)CC(F)(F)F,CCCOC(=O)[CH]C(F)(F)F + [H],100.0